## Geometry, computed (gas phase, Å, at the energy minimum)

41
C14H22N2O3
H -0.029 -0.749 2.502
C -1.868 0.295 2.019
C -0.469 0.630 -0.107
H 1.783 3.571 -1.975
H 0.628 -4.515 -0.090
H -0.188 0.824 3.290
C -1.869 2.407 0.658
N -0.130 -2.754 -0.953
C -2.651 -0.950 1.601
H 4.451 -0.284 -1.163
H -1.999 -1.662 1.098
H 2.273 -2.369 1.023
C -1.459 3.207 -0.405
C 0.393 -1.438 -1.060
H -1.848 4.211 -0.509
C -0.088 3.561 -2.487
C -1.393 1.111 0.837
N 2.617 -0.462 -0.725
H -1.133 -2.773 -0.842
H 0.048 -0.939 -1.963
H -0.608 3.259 -3.396
C 2.008 -2.807 0.061
O 1.291 3.413 -2.784
H 2.782 -3.523 -0.198
C -0.541 2.718 -1.324
H -0.339 4.608 -2.295
C 1.896 -1.692 -0.997
H -2.578 2.798 1.375
O 3.995 -0.825 -0.516
H 0.152 -3.292 1.094
O 0.007 -0.639 0.089
H 2.219 -2.054 -1.971
C 0.608 -3.446 0.113
H -3.468 -0.692 0.927
H -2.559 0.943 2.564
C -0.732 -0.067 2.977
H -1.134 -0.552 3.867
H -3.074 -1.439 2.479
H 0.725 1.071 -1.841
H 2.320 -0.131 0.189
C -0.038 1.427 -1.162
SMILES: CC(C)c1ccc(CO)cc1O[C@@H]1NCC[C@@H]1NO